Calculated positions (Å) and forces (eV/Å, ±0.009), distorted molecules. Atoms in the order of the SMILES, hydrogens last

# C=CC(=O)CC#N

Energy above the relaxed shape: 0.434 eV

Positions:
C1 1.015 -1.303 0.508
C2 0.125 -0.601 1.215
C3 -0.552 0.616 0.732
O4 -1.385 1.299 1.514
C5 -0.262 1.132 -0.683
C6 -0.660 0.191 -1.726
N7 -0.974 -0.565 -2.542
H8 1.295 -1.035 -0.500
H9 1.482 -2.182 0.925
H10 -0.152 -0.891 2.219
H11 0.803 1.340 -0.789
H12 -0.812 2.062 -0.803

Forces:
C1 0.021 0.040 -0.110
C2 -0.455 0.477 0.216
C3 -3.236 2.636 3.097
O4 3.943 -3.221 -3.697
C5 -0.273 0.127 0.435
C6 -0.049 -0.083 -0.002
N7 0.022 0.041 0.022
H8 0.009 -0.002 -0.007
H9 -0.007 -0.003 0.021
H10 0.008 -0.012 0.005
H11 0.013 -0.008 0.042
H12 0.006 0.009 -0.020

# CC(=O)/C=C/C(=O)CC(C)(C)C

Energy above the relaxed shape: 3.003 eV

Positions:
C1 2.351 0.568 4.200
C2 2.519 0.931 2.742
O3 3.562 1.470 2.590
C4 1.668 0.622 1.651
C5 0.506 -0.052 1.753
C6 -0.489 -0.458 0.705
O7 -1.519 -0.906 0.994
C8 -0.159 0.069 -0.719
C9 -1.070 -0.313 -1.803
C10 -1.220 -1.771 -1.973
C11 -0.485 0.150 -3.046
C12 -2.391 0.377 -1.484
H13 2.954 0.992 4.855
H14 1.336 1.010 4.486
H15 2.181 -0.538 4.142
H16 1.964 0.817 0.634
H17 0.152 -0.390 2.789
H18 0.871 -0.387 -0.997
H19 0.118 1.115 -0.780
H20 -0.368 -2.327 -2.013
H21 -1.916 -1.993 -2.748
H22 -1.674 -2.188 -1.020
H23 -0.376 1.284 -3.047
H24 -1.036 -0.045 -3.981
H25 0.587 -0.242 -3.228
H26 -2.331 1.624 -1.476
H27 -3.093 0.239 -2.372
H28 -2.850 0.059 -0.731

Forces:
C1 -7.423 -2.574 -3.429
C2 0.827 -0.135 3.434
O3 3.264 2.131 -2.309
C4 -2.511 -1.448 -1.881
C5 -0.472 -1.105 2.763
C6 4.199 4.226 -2.168
O7 -3.727 -2.365 1.379
C8 3.512 -2.012 0.825
C9 -1.231 0.575 0.533
C10 -3.503 -0.724 3.328
C11 2.521 2.749 -3.051
C12 1.910 5.391 -8.574
H13 3.567 1.315 2.291
H14 0.786 -0.862 -0.127
H15 0.496 0.795 1.080
H16 0.652 0.567 0.073
H17 0.494 0.590 -1.438
H18 -1.217 0.321 0.613
H19 -0.499 0.443 0.562
H20 2.756 -1.112 -0.840
H21 -0.272 -0.285 -0.773
H22 0.069 0.356 -1.035
H23 -0.010 -1.133 0.050
H24 -0.105 -0.283 0.585
H25 -1.623 0.389 0.428
H26 0.267 -3.278 0.291
H27 0.708 -0.008 0.930
H28 -3.434 -2.524 6.461

# NC/C(CS)=N/O

Energy above the relaxed shape: 0.264 eV

Positions:
N1 -1.548 -1.125 -1.198
C2 -0.599 0.027 -1.280
C3 -0.055 0.300 0.047
C4 0.763 -0.770 0.795
S5 2.538 -0.582 0.462
N6 -0.247 1.477 0.589
O7 0.352 1.679 1.826
H8 -1.824 -1.455 -2.121
H9 -2.416 -0.794 -0.696
H10 -1.074 0.909 -1.648
H11 0.221 -0.307 -1.918
H12 0.445 -1.698 0.357
H13 0.607 -0.730 1.843
H14 2.697 0.609 1.001
H15 0.089 2.573 2.010

Forces:
N1 -0.898 0.813 0.908
C2 -0.749 -1.433 -0.445
C3 1.276 1.152 3.436
C4 -0.395 1.168 -1.690
S5 0.082 -0.699 -0.416
N6 -0.526 -0.936 -1.781
O7 0.312 -0.945 -0.106
H8 0.074 0.292 0.254
H9 1.274 -0.610 -0.920
H10 -0.041 0.690 -0.470
H11 -0.013 0.257 -0.153
H12 0.135 -0.636 0.133
H13 -0.329 -0.041 0.818
H14 -0.101 0.512 0.274
H15 -0.099 0.418 0.160

# COC(=O)c1ccc(Oc2ccccc2)cc1

Energy above the relaxed shape: 3.265 eV

Positions:
C1 -2.702 0.860 4.818
O2 -2.046 0.621 3.577
C3 -2.778 0.861 2.458
O4 -3.877 1.129 2.437
C5 -1.994 0.582 1.236
C6 -2.560 0.773 0.041
C7 -1.857 0.583 -1.180
C8 -0.518 0.193 -1.045
O9 0.113 -0.039 -2.287
C10 1.406 -0.486 -2.310
C11 2.451 0.566 -2.390
C12 3.739 0.101 -2.392
C13 4.121 -1.156 -2.513
C14 3.040 -2.114 -2.422
C15 1.746 -1.792 -2.326
C16 0.042 -0.009 -0.010
C17 -0.601 0.176 1.296
H18 -3.643 0.179 4.881
H19 -2.070 0.722 5.578
H20 -3.048 1.871 4.808
H21 -3.537 1.088 -0.013
H22 -2.318 0.731 -2.167
H23 2.175 1.545 -2.282
H24 4.486 0.829 -2.466
H25 5.085 -1.556 -2.526
H26 3.284 -3.292 -2.431
H27 0.945 -2.565 -2.271
H28 1.118 -0.332 0.104
H29 -0.110 0.050 2.240

Forces:
C1 -4.394 -0.686 -3.236
O2 0.598 0.018 0.183
C3 6.528 -2.565 0.116
O4 -7.208 2.176 0.356
C5 4.405 -0.895 2.549
C6 0.989 -0.211 -4.283
C7 -1.024 0.378 1.423
C8 -5.718 1.498 -13.098
O9 -0.742 -0.045 0.056
C10 1.492 4.772 -0.165
C11 -2.422 -5.221 0.723
C12 0.318 3.437 -0.766
C13 -3.175 -4.782 0.679
C14 4.260 -3.484 -0.475
C15 -2.632 -1.350 0.148
C16 7.509 -2.437 15.353
C17 -2.237 0.694 -2.526
H18 1.666 1.096 0.127
H19 2.543 -0.839 2.619
H20 -0.362 0.669 0.199
H21 -2.129 0.617 -0.039
H22 0.327 -0.101 0.692
H23 -0.510 2.227 0.019
H24 1.127 1.174 0.172
H25 1.418 -0.001 -0.164
H26 -0.341 2.906 -0.042
H27 0.790 0.713 -0.022
H28 -1.314 0.370 -0.609
H29 0.236 -0.127 0.014